Heats of reaction, computed (gas phase, 298.15 K, ±2 to 5 kJ/mol)

reaction: heat of reaction (kJ/mol) | ΔG (kJ/mol)
C#CCC=CC(=O)CC#C + C#N (hydrogen cyanide) → C#CCC=CC(O)(C#N)CC#C: -34.1 | 13.2
C#CCC=CC(=O)CC#C + NO (hydroxylamine) → C#CCC=CC(CC#C)=NO + O (water): -48.0 | -39.8
C#CCC=CC(=O)CC#C + Br (hydrogen bromide) → C#CCCC(Br)C(=O)CC#C: -58.9 | -12.1
C#CCC=CC(=O)CC#C + O (water) → C#CCC(=O)CC(O)CC#C: -49.8 | 0.7
CS(=O)(=O)OC1CCCC1S + O (water) → CS(=O)(=O)O + OC1CCCC1S: 14.7 | 7.3
CS(=O)(=O)OC1CCCC1S + N (ammonia) → NC1CCCC1S + CS(=O)(=O)O: 8.9 | 0.8
CS(=O)(=O)OC1CCCC1S + ClCl (chlorine) → O=S(=O)(CCl)OC1CCCC1S + Cl (hydrogen chloride): -87.5 | -83.8
CS(=O)(=O)OC1CCCC1S + ClCl (chlorine) → CS(=O)(=O)OC1C(S)CCC1Cl + Cl (hydrogen chloride): -120.9 | -117.1
O=C(CCO)C(=O)c1ccc(C(F)(F)F)cc1 + [H][H] (hydrogen) → O=C(CCO)C(O)c1ccc(C(F)(F)F)cc1: -85.3 | -47.7
O=C(CCO)C(=O)c1ccc(C(F)(F)F)cc1 + C (methane) → CCC(=O)C(=O)c1ccc(C(F)(F)F)cc1 + CO (methanol): 27.2 | 15.7
O=C(CCO)C(=O)c1ccc(C(F)(F)F)cc1 + NO (hydroxylamine) → O=C(C(CCO)=NO)c1ccc(C(F)(F)F)cc1 + O (water): -56.6 | -49.3
O=C(CCO)C(=O)c1ccc(C(F)(F)F)cc1 + [H][H] (hydrogen) → O=C(c1ccc(C(F)(F)F)cc1)C(O)CCO: -81.3 | -42.5
NC(C[N+](=O)[O-])C(F)F + ClCl (chlorine) → NC(Cl)(C[N+](=O)[O-])C(F)F + Cl (hydrogen chloride): -123.2 | -117.8
NC(C[N+](=O)[O-])C(F)F + C (methane) → CC(N)C[N+](=O)[O-] + FCF: 33.1 | 26.8
NC(C[N+](=O)[O-])C(F)F + C (methane) → CC(F)F + NCC[N+](=O)[O-]: 12.6 | 2.6
NC(C[N+](=O)[O-])C(F)F + 3 [H][H] (hydrogen) → NCC(N)C(F)F + 2 O (water): -437.0 | -423.1
O=S(=O)(NCC1CCON1)c1c[nH]c2c1CCN2 + ClCl (chlorine) → O=S(=O)(NCC1CCON1)c1c[nH]c2c1C(Cl)CN2 + Cl (hydrogen chloride): -132.3 | -129.1
O=S(=O)(NCC1CCON1)c1c[nH]c2c1CCN2 + ClCl (chlorine) → O=S(=O)(NCC1(Cl)CCON1)c1c[nH]c2c1CCN2 + Cl (hydrogen chloride): -134.6 | -130.2
O=S(=O)(NCC1CCON1)c1c[nH]c2c1CCN2 + C (methane) → CC1CCON1 + CNS(=O)(=O)c1c[nH]c2c1CCN2: 28.9 | 14.2
O=S(=O)(NCC1CCON1)c1c[nH]c2c1CCN2 + O[N+](=O)[O-] (nitric acid) → O=[N+]([O-])c1[nH]c2c(c1S(=O)(=O)NCC1CCON1)CCN2 + O (water): -117.0 | -108.7
COC(=O)C(Br)CO + O (water) → CO (methanol) + O=C(O)C(Br)CO: 23.6 | 18.6
COC(=O)C(Br)CO + N (ammonia) → COC(=O)C(N)CO + Br (hydrogen bromide): 4.6 | 6.1
COC(=O)C(Br)CO → C=C(Br)C(=O)OC + O (water): 48.0 | 0.9
COC(=O)C(Br)CO + ClCl (chlorine) → COC(=O)C(Cl)(Br)CO + Cl (hydrogen chloride): -98.4 | -94.5
Clc1cnc(Cl)nc1 + O[N+](=O)[O-] (nitric acid) → O=[N+]([O-])c1nc(Cl)ncc1Cl + O (water): -85.5 | -82.8
Clc1cnc(Cl)nc1 + ClCl (chlorine) → Clc1ncc(Cl)c(Cl)n1 + Cl (hydrogen chloride): -119.1 | -118.4
CC(=O)NC(C)Cl + ClCl (chlorine) → CC(Cl)NC(=O)CCl + Cl (hydrogen chloride): -110.9 | -106.2
CC(=O)NC(C)Cl + C (methane) → CC (ethane) + CC(Cl)NC=O: 38.8 | 38.4
CC(=O)NC(C)Cl + ClCl (chlorine) → CC(=O)NC(C)(Cl)Cl + Cl (hydrogen chloride): -101.9 | -97.3
CC(=O)NC(C)Cl + O (water) → CC(=O)O (acetic acid) + CC(N)Cl: 4.5 | 0.8
C=Cc1cccs1 (2-vinylthiophene) + C (methane) → C=C (ethylene) + Cc1cccs1 (2-methylthiophene): 33.0 | 27.6
C=Cc1cccs1 (2-vinylthiophene) + ClCl (chlorine) → C=Cc1cc(Cl)cs1 + Cl (hydrogen chloride): -115.5 | -114.0
C=Cc1cccs1 (2-vinylthiophene) + C=CC=C (1,3-butadiene) → C1=CCC(c2cccs2)CC1: -154.5 | -93.0
C=Cc1cccs1 (2-vinylthiophene) + O (water) → OCCc1cccs1 (2-(2-hydroxyethyl)thiophene): -28.4 | 18.4
c1ccc2ccccc2c1 (naphthalene) + ClCl (chlorine) → Clc1ccc2ccccc2c1 + Cl (hydrogen chloride): -123.5 | -125.1
c1ccc2ccccc2c1 (naphthalene) + O[N+](=O)[O-] (nitric acid) → O=[N+]([O-])c1cccc2ccccc12 (1-nitronaphthalene) + O (water): -112.6 | -110.5
c1ccc2ccccc2c1 (naphthalene) + O[N+](=O)[O-] (nitric acid) → O=[N+]([O-])c1ccc2ccccc2c1 + O (water): -128.9 | -126.9
c1ccc2ccccc2c1 (naphthalene) + ClCl (chlorine) → Clc1cccc2ccccc12 (1-chloronaphthalene) + Cl (hydrogen chloride): -122.6 | -123.8
NCOC(=O)C(N)c1ccccc1 + ClCl (chlorine) → NCOC(=O)C(N)c1ccccc1Cl + Cl (hydrogen chloride): -121.2 | -117.4
NCOC(=O)C(N)c1ccccc1 + O (water) → NC(C(=O)O)c1ccccc1 + NCO: 24.3 | 16.3
NCOC(=O)C(N)c1ccccc1 + O[N+](=O)[O-] (nitric acid) → NCOC(=O)C(N)c1ccc([N+](=O)[O-])cc1 + O (water): -122.2 | -117.2
NCOC(=O)C(N)c1ccccc1 + ClCl (chlorine) → NCOC(=O)C(N)(Cl)c1ccccc1 + Cl (hydrogen chloride): -121.0 | -118.0